**Computed heats of reaction (isolated molecules, 298.15 K, ±5 kJ/mol)**

{"reaction": "O=S(=O)(Nc1cn(CC2CCCC2)nn1)C1CCOC1 + chlorine, ClCl → O=S(=O)(Nc1nnn(CC2CCCC2)c1Cl)C1CCOC1 + hydrogen chloride, Cl", "delta_h_kj_per_mol": -95.9, "delta_g_kj_per_mol": -98.5}
{"reaction": "O=S(=O)(Nc1cn(CC2CCCC2)nn1)C1CCOC1 + chlorine, ClCl → O=S(=O)(Nc1cn(CC2CCCC2)nn1)C1COCC1Cl + hydrogen chloride, Cl", "delta_h_kj_per_mol": -114.2, "delta_g_kj_per_mol": -110.0}
{"reaction": "O=S(=O)(Nc1cn(CC2CCCC2)nn1)C1CCOC1 + nitric acid, O[N+](=O)[O-] → O=[N+]([O-])c1c(NS(=O)(=O)C2CCOC2)nnn1CC1CCCC1 + water, O", "delta_h_kj_per_mol": -93.0, "delta_g_kj_per_mol": -89.2}
{"reaction": "O=S(=O)(Nc1cn(CC2CCCC2)nn1)C1CCOC1 + chlorine, ClCl → O=S(=O)(Nc1cn(CC2CCCC2)nn1)C1COC(Cl)C1 + hydrogen chloride, Cl", "delta_h_kj_per_mol": -142.9, "delta_g_kj_per_mol": -143.4}
{"reaction": "O=S(=O)(Nc1cn(CC2CCCC2)nn1)C1CCOC1 + methane, C → methylcyclopentane, CC1CCCC1 + Cn1cc(NS(=O)(=O)C2CCOC2)nn1", "delta_h_kj_per_mol": 26.0, "delta_g_kj_per_mol": 6.1}
{"reaction": "O=S(=O)(Nc1cnccn1)c1cccc(Sc2cnnc(Br)c2)c1 + hydrogen chloride, Cl → O=S(=O)(Nc1cnccn1)c1cccc(Sc2cnnc(Cl)c2)c1 + hydrogen bromide, Br", "delta_h_kj_per_mol": -1.1, "delta_g_kj_per_mol": 0.1}
{"reaction": "O=S(=O)(Nc1cnccn1)c1cccc(Sc2cnnc(Br)c2)c1 + chlorine, ClCl → O=S(=O)(Nc1cnccn1)c1cc(Cl)cc(Sc2cnnc(Br)c2)c1 + hydrogen chloride, Cl", "delta_h_kj_per_mol": -113.6, "delta_g_kj_per_mol": -108.7}
{"reaction": "O=S(=O)(Nc1cnccn1)c1cccc(Sc2cnnc(Br)c2)c1 + nitric acid, O[N+](=O)[O-] → O=[N+]([O-])c1cc(Sc2cnnc(Br)c2)cc(S(=O)(=O)Nc2cnccn2)c1 + water, O", "delta_h_kj_per_mol": -113.5, "delta_g_kj_per_mol": -104.7}
{"reaction": "O=S(=O)(Nc1cnccn1)c1cccc(Sc2cnnc(Br)c2)c1 + nitric acid, O[N+](=O)[O-] → O=[N+]([O-])c1c(Sc2cnnc(Br)c2)cccc1S(=O)(=O)Nc1cnccn1 + water, O", "delta_h_kj_per_mol": -83.8, "delta_g_kj_per_mol": -74.9}
{"reaction": "O=S(=O)(Nc1cnccn1)c1cccc(Sc2cnnc(Br)c2)c1 + chlorine, ClCl → O=S(=O)(Nc1cnccn1)c1ccc(Cl)c(Sc2cnnc(Br)c2)c1 + hydrogen chloride, Cl", "delta_h_kj_per_mol": -113.8, "delta_g_kj_per_mol": -109.6}
{"reaction": "O=S(=O)(Nc1cnccn1)c1cccc(Sc2cnnc(Br)c2)c1 + hydrogen peroxide, OO → O=S(c1cccc(S(=O)(=O)Nc2cnccn2)c1)c1cnnc(Br)c1 + water, O", "delta_h_kj_per_mol": -194.9, "delta_g_kj_per_mol": -187.3}
{"reaction": "O=S(=O)(Nc1cnco1)c1cnc[nH]1 + nitric acid, O[N+](=O)[O-] → O=[N+]([O-])c1ncoc1NS(=O)(=O)c1cnc[nH]1 + water, O", "delta_h_kj_per_mol": -104.6, "delta_g_kj_per_mol": -96.0}
{"reaction": "O=S(=O)(Nc1cnco1)c1cnc[nH]1 + nitric acid, O[N+](=O)[O-] → O=[N+]([O-])c1nc[nH]c1S(=O)(=O)Nc1cnco1 + water, O", "delta_h_kj_per_mol": -107.6, "delta_g_kj_per_mol": -98.2}
{"reaction": "O=S(=O)(Nc1cnco1)c1cnc[nH]1 + chlorine, ClCl → O=S(=O)(Nc1cnc(Cl)o1)c1cnc[nH]1 + hydrogen chloride, Cl", "delta_h_kj_per_mol": -103.3, "delta_g_kj_per_mol": -100.6}
{"reaction": "O=S(=O)(Nc1cnco1)c1cnc[nH]1 + chlorine, ClCl → O=S(=O)(Nc1cnco1)c1[nH]cnc1Cl + hydrogen chloride, Cl", "delta_h_kj_per_mol": -113.4, "delta_g_kj_per_mol": -109.7}